## Calculated tautomeric equilibria (isolated molecules, 298.15 K, machine-learned potential, ±0.7 kcal/mol)

| tautomer A | tautomer B | ΔH (A to B) (kcal/mol) | ΔG (A to B) (kcal/mol) |
| --- | --- | --- | --- |
| CN(CF)c1onc(C(N)=O)c1C(F)(F)F | CN(CF)c1onc(C(=N)O)c1C(F)(F)F | 13.1 | 13.3 |
| C=Cc1cccc(C=CCOC(C)=O)c1 | C=Cc1cccc(C=CCOC(=C)O)c1 | 26.0 | 26.4 |
| CC(=O)OCCCC(F)(F)F | C=C(O)OCCCC(F)(F)F | 25.8 | 26.4 |
| O=S(=O)(NCc1ccccc1)c1cccc(S)c1 | O=S(=O)(NCc1ccccc1)C1=CC=CC(=S)C1 | 23.1 | 23.4 |